**Effects of one substituent, computed (isolated molecules, 298.15 K, ±0.02 eV)**

Bond dissociation enthalpy:

{"substituent": "trimethylsilyl", "molecule": "C=Cc1cccc([Si](C)(C)C)c1", "product": "C=Cc1[c]c([Si](C)(C)C)ccc1 + [H]", "bond_dissociation_enthalpy_ev": 4.773}
{"substituent": "4-aminophenyl", "molecule": "C=Cc1cccc(-c2ccc(N)cc2)c1", "product": "C=Cc1[c]c(-c2ccc(N)cc2)ccc1 + [H]", "bond_dissociation_enthalpy_ev": 4.853}
{"substituent": "4-methylphenyl", "molecule": "C=Cc1cccc(-c2ccc(C)cc2)c1", "product": "C=Cc1[c]c(-c2ccc(C)cc2)ccc1 + [H]", "bond_dissociation_enthalpy_ev": 4.856}
{"substituent": "phenyl", "molecule": "C=Cc1cccc(-c2ccccc2)c1", "product": "C=Cc1[c]c(-c2ccccc2)ccc1 + [H]", "bond_dissociation_enthalpy_ev": 4.858}
{"substituent": "4-(trifluoromethyl)phenyl", "molecule": "C=Cc1cccc(-c2ccc(C(F)(F)F)cc2)c1", "product": "C=Cc1[c]c(-c2ccc(C(F)(F)F)cc2)ccc1 + [H]", "bond_dissociation_enthalpy_ev": 4.861}
{"substituent": "H", "molecule": "C=Cc1ccccc1 (styrene)", "product": "C=Cc1[c]cccc1 + [H]", "bond_dissociation_enthalpy_ev": 4.862}
{"substituent": "4-nitrophenyl", "molecule": "C=Cc1cccc(-c2ccc([N+](=O)[O-])cc2)c1", "product": "C=Cc1[c]c(-c2ccc([N+](=O)[O-])cc2)ccc1 + [H]", "bond_dissociation_enthalpy_ev": 4.863}
{"substituent": "methylsulfinyl", "molecule": "C=Cc1cccc(S(C)=O)c1", "product": "C=Cc1[c]c(S(C)=O)ccc1 + [H]", "bond_dissociation_enthalpy_ev": 4.876}
{"substituent": "hydroxy", "molecule": "C=Cc1cccc(O)c1", "product": "C=Cc1[c]c(O)ccc1 + [H]", "bond_dissociation_enthalpy_ev": 4.896}
{"substituent": "formyl", "molecule": "C=Cc1cccc(C=O)c1", "product": "C=Cc1[c]c(C=O)ccc1 + [H]", "bond_dissociation_enthalpy_ev": 4.897}
{"substituent": "fluoromethyl", "molecule": "C=Cc1cccc(CF)c1", "product": "C=Cc1[c]c(CF)ccc1 + [H]", "bond_dissociation_enthalpy_ev": 4.899}
{"substituent": "2-furyl", "molecule": "C=Cc1cccc(-c2ccco2)c1", "product": "C=Cc1[c]c(-c2ccco2)ccc1 + [H]", "bond_dissociation_enthalpy_ev": 4.905}
{"substituent": "propynyl", "molecule": "C=Cc1cccc(C#CC)c1", "product": "C=Cc1[c]c(C#CC)ccc1 + [H]", "bond_dissociation_enthalpy_ev": 4.912}
{"substituent": "trifluoromethoxy", "molecule": "C=Cc1cccc(OC(F)(F)F)c1", "product": "C=Cc1[c]c(OC(F)(F)F)ccc1 + [H]", "bond_dissociation_enthalpy_ev": 4.917}
{"substituent": "bromo", "molecule": "C=Cc1cccc(Br)c1", "product": "C=Cc1[c]c(Br)ccc1 + [H]", "bond_dissociation_enthalpy_ev": 4.918}
{"substituent": "ethynyl", "molecule": "C#Cc1cccc(C=C)c1", "product": "C#Cc1[c]c(C=C)ccc1 + [H]", "bond_dissociation_enthalpy_ev": 4.919}
{"substituent": "trifluoromethyl", "molecule": "C=Cc1cccc(C(F)(F)F)c1", "product": "C=Cc1[c]c(C(F)(F)F)ccc1 + [H]", "bond_dissociation_enthalpy_ev": 4.926}
{"substituent": "methylsulfonyl", "molecule": "C=Cc1cccc(S(C)(=O)=O)c1", "product": "C=Cc1[c]c(S(C)(=O)=O)ccc1 + [H]", "bond_dissociation_enthalpy_ev": 4.939}
{"substituent": "methoxycarbonyl", "molecule": "C=Cc1cccc(C(=O)OC)c1", "product": "C=Cc1[c]c(C(=O)OC)ccc1 + [H]", "bond_dissociation_enthalpy_ev": 4.944}

{"substituent": "4-aminophenyl", "molecule": "N#CC(O)(Cc1ccc(N)cc1)C(F)(F)F", "product": "N#C[C](O)C(F)(F)F + [CH2]c1ccc(N)cc1", "bond_dissociation_enthalpy_ev": 3.044}
{"substituent": "mercapto", "molecule": "N#CC(O)(CS)C(F)(F)F", "product": "N#C[C](O)C(F)(F)F + [CH2]S", "bond_dissociation_enthalpy_ev": 3.198}
{"substituent": "cyclobutyl", "molecule": "N#CC(O)(CC1CCC1)C(F)(F)F", "product": "N#C[C](O)C(F)(F)F + [CH2]C1CCC1", "bond_dissociation_enthalpy_ev": 3.533}
{"substituent": "fluoromethyl", "molecule": "N#CC(O)(CCF)C(F)(F)F", "product": "N#C[C](O)C(F)(F)F + [CH2]CF", "bond_dissociation_enthalpy_ev": 3.550}
{"substituent": "methylsulfonyl", "molecule": "CS(=O)(=O)CC(O)(C#N)C(F)(F)F", "product": "[CH2]S(C)(=O)=O + N#C[C](O)C(F)(F)F", "bond_dissociation_enthalpy_ev": 3.572}
{"substituent": "H", "molecule": "CC(O)(C#N)C(F)(F)F", "product": "[CH3] + N#C[C](O)C(F)(F)F", "bond_dissociation_enthalpy_ev": 3.589}

Deprotonation enthalpy:

{"substituent": "azidocarbonyl", "molecule": "CC(C)CC(C)C(=O)N=[N+]=[N-]", "product": "C[C-](CC(C)C)C(=O)N=[N+]=[N-]", "deprotonation_enthalpy_ev": 15.410}
{"substituent": "nitro", "molecule": "CC(C)CC(C)[N+](=O)[O-]", "product": "C[C-](CC(C)C)[N+](=O)[O-]", "deprotonation_enthalpy_ev": 15.417}
{"substituent": "peroxycarboxy", "molecule": "CC(C)CC(C)C(=O)OO", "product": "C[C-](CC(C)C)C(=O)OO", "deprotonation_enthalpy_ev": 15.574}
{"substituent": "formyl", "molecule": "CC(C)CC(C)C=O", "product": "C[C-](C=O)CC(C)C", "deprotonation_enthalpy_ev": 15.706}
{"substituent": "acetyl", "molecule": "CC(=O)C(C)CC(C)C", "product": "CC(=O)[C-](C)CC(C)C", "deprotonation_enthalpy_ev": 15.934}
{"substituent": "carboxy", "molecule": "CC(C)CC(C)C(=O)O", "product": "C[C-](CC(C)C)C(=O)O", "deprotonation_enthalpy_ev": 15.938}
{"substituent": "methylsulfonyl", "molecule": "CC(C)CC(C)S(C)(=O)=O", "product": "C[C-](CC(C)C)S(C)(=O)=O", "deprotonation_enthalpy_ev": 15.974}
{"substituent": "methoxycarbonyl", "molecule": "COC(=O)C(C)CC(C)C", "product": "COC(=O)[C-](C)CC(C)C", "deprotonation_enthalpy_ev": 16.090}
{"substituent": "carbamoyl", "molecule": "CC(C)CC(C)C(N)=O", "product": "C[C-](CC(C)C)C(N)=O", "deprotonation_enthalpy_ev": 16.250}
{"substituent": "cyano", "molecule": "CC(C)CC(C)C#N", "product": "C[C-](C#N)CC(C)C", "deprotonation_enthalpy_ev": 16.288}